Heats of reaction (calculated, gas phase, 298.15 K, ±0.02 eV)

reaction,reaction enthalpy (eV),ΔG (eV)
OCC(O)C(F)(F)F + Cl -> OCC(Cl)C(F)(F)F + O,-0.063,-0.101
OCC(Cl)(Cl)C(F)(F)F + Cl -> OCC(Cl)C(F)(F)F + ClCl,0.991,0.948
C=C(Cl)C(F)F + O -> OCC(Cl)C(F)F,-0.501,-0.008
OC=CC(F)F + Cl -> OCC(Cl)C(F)F,-0.449,0.027
OC=CC1CO1 + Cl -> OCC(Cl)C1CO1,-0.375,0.068
CCO + ClCC1CO1 -> OCC(Cl)C1CO1 + C,-0.286,-0.177
O=CC(Cl)Cl + [H][H] -> OCC(Cl)Cl,-0.992,-0.595
OC=CCl + Cl -> OCC(Cl)Cl,-0.368,0.087
OC=CCl + O -> OCC(O)Cl,-0.468,0.024
O=CC(O)Cl + [H][H] -> OCC(O)Cl,-0.936,-0.550
C=CC(O)C(=O)OC -> C#CC(O)C(=O)OC + [H][H],1.955,1.558
C#CC(O)C(=O)OCCl + Cl -> C#CC(O)C(=O)OC + ClCl,1.177,1.147